Bond dissociation enthalpies of C=NC(=O)CC(C)=O, computed (gas phase, 298.15 K, ±0.5 kcal/mol)

bond	radicals formed	bond dissociation enthalpy (kcal/mol)
C-H	[CH]=NC(=O)CC(C)=O + [H]	100.2
C-H	[CH2]C(=O)CC(=O)N=C + [H]	96.5
C-H	C=NC(=O)[CH]C(C)=O + [H]	92.5
C-C	C=NC(=O)C[C]=O + [CH3]	85.7
C-C	[CH2]C(=O)N=C + C[C]=O	77.7
C-N	C=[N] + CC(=O)C[C]=O	74.8
C-C	C=N[C]=O + [CH2]C(C)=O	64.0